## Effects of one substituent (calculated, gas phase, 298.15 K, machine-learned potential, ±3 kJ/mol)

### Bond dissociation enthalpy

substituent,molecule,product,bond dissociation enthalpy (kJ/mol)
tert-butyl,CC(C)(C)c1ccc(C(=O)O)cc1,CC(C)(C)c1c[c]c(C(=O)O)cc1 + [H],475
phenyl,O=C(O)c1ccc(-c2ccccc2)cc1,O=C(O)c1[c]cc(-c2ccccc2)cc1 + [H],476
dimethylphosphoryl,CP(C)(=O)c1ccc(C(=O)O)cc1,CP(C)(=O)c1c[c]c(C(=O)O)cc1 + [H],476
mercapto,O=C(O)c1ccc(S)cc1,O=C(O)c1[c]cc(S)cc1 + [H],477
dimethoxyphosphoryl,COP(=O)(OC)c1ccc(C(=O)O)cc1,COP(=O)(OC)c1c[c]c(C(=O)O)cc1 + [H],477
fluoro,O=C(O)c1ccc(F)cc1,O=C(O)c1[c]cc(F)cc1 + [H],478
azidocarbonyl,[N-]=[N+]=NC(=O)c1ccc(C(=O)O)cc1,[N-]=[N+]=NC(=O)c1c[c]c(C(=O)O)cc1 + [H],478
methylsulfonyl,CS(=O)(=O)c1ccc(C(=O)O)cc1,CS(=O)(=O)c1c[c]c(C(=O)O)cc1 + [H],478
methylsulfonyloxy,CS(=O)(=O)Oc1ccc(C(=O)O)cc1,CS(=O)(=O)Oc1c[c]c(C(=O)O)cc1 + [H],479
sulfooxy,O=C(O)c1ccc(OS(=O)(=O)O)cc1,O=C(O)c1[c]cc(OS(=O)(=O)O)cc1 + [H],479
propynyl,CC#Cc1ccc(C(=O)O)cc1,CC#Cc1c[c]c(C(=O)O)cc1 + [H],481
cyano,N#Cc1ccc(C(=O)O)cc1,N#Cc1c[c]c(C(=O)O)cc1 + [H],484

substituent,molecule,product,bond dissociation enthalpy (kJ/mol)
benzyl,N#CCCCCCCc1ccccc1,N#CCC[CH]CCCc1ccccc1 + [H],410
hydroxymethyl,N#CCCCCCCO,N#CCC[CH]CCCO + [H],413
methoxycarbonyl,COC(=O)CCCCCC#N,COC(=O)CC[CH]CCC#N + [H],413
cyano,N#CCCCCCC#N,N#CCC[CH]CCC#N + [H],414
carboxy,N#CCCCCCC(=O)O,N#CCC[CH]CCC(=O)O + [H],416
vinyl,C=CCCCCCC#N,C=CCC[CH]CCC#N + [H],416
methylthio,CSCCCCCC#N,CSCC[CH]CCC#N + [H],416
formyl,N#CCCCCCC=O,N#CCC[CH]CCC=O + [H],416
mercapto,N#CCCCCCS,N#CCC[CH]CCS + [H],416
bromo,N#CCCCCCBr,N#CCC[CH]CCBr + [H],417
nitro,N#CCCCCC[N+](=O)[O-],N#CCC[CH]CC[N+](=O)[O-] + [H],417
trifluoromethyl,N#CCCCCCC(F)(F)F,N#CCC[CH]CCC(F)(F)F + [H],418

### Proton affinity

substituent,molecule,product,proton affinity (kJ/mol)
nitro,O=C(NC[N+](=O)[O-])c1cccc(O)c1,O=[N+]([O-])CNC(=[OH+])c1cccc(O)c1,858
cyano,N#CCNC(=O)c1cccc(O)c1,N#CCNC(=[OH+])c1cccc(O)c1,868
trifluoromethyl,O=C(NCC(F)(F)F)c1cccc(O)c1,Oc1cccc(C(=[OH+])NCC(F)(F)F)c1,880
chloro,O=C(NCCl)c1cccc(O)c1,Oc1cccc(C(=[OH+])NCCl)c1,881
bromo,O=C(NCBr)c1cccc(O)c1,Oc1cccc(C(=[OH+])NCBr)c1,882
acetoxy,CC(=O)OCNC(=O)c1cccc(O)c1,CC(=O)OCNC(=[OH+])c1cccc(O)c1,900
methylthio,CSCNC(=O)c1cccc(O)c1,CSCNC(=[OH+])c1cccc(O)c1,905
carboxy,O=C(O)CNC(=O)c1cccc(O)c1,O=C(O)CNC(=[OH+])c1cccc(O)c1,906
vinyl,C=CCNC(=O)c1cccc(O)c1,C=CCNC(=[OH+])c1cccc(O)c1,915
cyclopropyl,O=C(NCC1CC1)c1cccc(O)c1,Oc1cccc(C(=[OH+])NCC2CC2)c1,924
hydroxymethyl,O=C(NCCO)c1cccc(O)c1,OCCNC(=[OH+])c1cccc(O)c1,931
aminomethyl,NCCNC(=O)c1cccc(O)c1,NCCNC(=[OH+])c1cccc(O)c1,938